## Enthalpies of isomers of C8H12N2O, computed (gas phase, 298.15 K, ±2 kJ/mol)

{"isomer": "CC(C)(C)c1nc2c(o1)NC2", "enthalpy_above_the_lowest_of_these_kj_per_mol": 312}
{"isomer": "C#C[C@H]1CC(=O)N(N(C)C)C1", "enthalpy_above_the_lowest_of_these_kj_per_mol": 306}
{"isomer": "NC(=O)/C=C/C=N/C1CCC1", "enthalpy_above_the_lowest_of_these_kj_per_mol": 170}
{"isomer": "N#C[C@H]1NCC[C@@H]2OCC[C@H]12", "enthalpy_above_the_lowest_of_these_kj_per_mol": 125}
{"isomer": "CC[C@H]1CCN(C#N)C(=O)C1", "enthalpy_above_the_lowest_of_these_kj_per_mol": 66}
{"isomer": "Nc1ccc(CCO)cc1N", "enthalpy_above_the_lowest_of_these_kj_per_mol": 35}
{"isomer": "C[C@](N)(O)c1ccc(N)cc1", "enthalpy_above_the_lowest_of_these_kj_per_mol": 17}
{"isomer": "CC(C)(C)c1nccc(O)n1", "enthalpy_above_the_lowest_of_these_kj_per_mol": 0}